**Computed reaction enthalpies from bond strengths (gas phase, 298.15 K, bond dissociation enthalpies in kJ/mol, machine-learned potential, ±2 kJ/mol)**

C=CCCC(O)c1ccc(N)cc1 + water, O -> vinyl alcohol, C=CO + CCC(O)c1ccc(N)cc1: ΔH 34 kJ/mol
  broken: C-C in C=CCCC(O)c1ccc(N)cc1 422, O-H in water, O 496
  formed: C-O in vinyl alcohol, C=CO 459, C-H in CCC(O)c1ccc(N)cc1 425

C#CCC=CCF + hydrogen chloride, Cl -> FCC=CCCl + acetylene, C#C: ΔH 46 kJ/mol
  broken: C-C in C#CCC=CCF 462, Cl-H in hydrogen chloride, Cl 431
  formed: C-Cl in FCC=CCCl 290, C-H in acetylene, C#C 557

COCCCC(Br)c1ccco1 + hydrogen, [H][H] -> CCCOC + BrCc1ccco1: ΔH -28 kJ/mol
  broken: C-C in COCCCC(Br)c1ccco1 323, H-H in hydrogen, [H][H] 435
  formed: C-H in CCCOC 425, C-H in BrCc1ccco1 361

CCOc1ccccc1C + chlorine, ClCl -> chloromethane, CCl + Cc1ccccc1OCCl: ΔH -83 kJ/mol
  broken: C-C in CCOc1ccccc1C 371, Cl-Cl in chlorine, ClCl 242
  formed: C-Cl in chloromethane, CCl 350, C-Cl in Cc1ccccc1OCCl 346

N#Cc1cc2cccc(Cl)c2[nH]1 + hydrogen chloride, Cl -> chlorine, ClCl + N#Cc1cc2ccccc2[nH]1: ΔH 124 kJ/mol
  broken: Cl-C in N#Cc1cc2cccc(Cl)c2[nH]1 412, Cl-H in hydrogen chloride, Cl 431
  formed: Cl-Cl in chlorine, ClCl 242, C-H in N#Cc1cc2ccccc2[nH]1 477